## Computed bond dissociation enthalpies (isolated molecules, 298.15 K, some bonds left out, machine-learned potential, ±1.9 kJ/mol)

### O=S(=O)(O)OC=CF

bond	radicals formed	bond dissociation enthalpy (kJ/mol)
O-S	O=[S](=O)O + [O]C=CF	228.1
O-S	O=[S](=O)OC=CF + hydroxyl radical, [OH]	387.4
C-O	[O]S(=O)(=O)O + [CH]=CF	414.7
O-H	[O]S(=O)(=O)OC=CF + hydrogen atom, [H]	461.1
C-H	O=S(=O)(O)O[C]=CF + hydrogen atom, [H]	480.6
C-H	O=S(=O)(O)OC=[C]F + hydrogen atom, [H]	484.1
C-F	[CH]=COS(=O)(=O)O + fluorine atom, [F]	512.5

### O=[N+]([O-])C=CB(O)O

bond	radicals formed	bond dissociation enthalpy (kJ/mol)
C-N	O=[N+][O-] + [CH]=CB(O)O	291.4
C-H	O=[N+]([O-])C=[C]B(O)O + hydrogen atom, [H]	442.8
C-H	O=[N+]([O-])[C]=CB(O)O + hydrogen atom, [H]	473.7
O-H	[O]B(O)C=C[N+](=O)[O-] + hydrogen atom, [H]	489.2
C-B	[CH]=C[N+](=O)[O-] + O[B]O	499.7

### O=[N+]([O-])C=CC(F)F

bond	radicals formed	bond dissociation enthalpy (kJ/mol)
C-N	O=[N+][O-] + [CH]=CC(F)F	287.0
C-H	O=[N+]([O-])C=C[C](F)F + hydrogen atom, [H]	359.9
C-F	O=[N+]([O-])C=C[CH]F + fluorine atom, [F]	420.3
C-C	[CH]=C[N+](=O)[O-] + F[CH]F	436.7
C-H	O=[N+]([O-])C=[C]C(F)F + hydrogen atom, [H]	478.4
C-H	O=[N+]([O-])[C]=CC(F)F + hydrogen atom, [H]	491.1